Enthalpies of isomers of C8H9NOS, calculated (isolated molecules, 298.15 K, ±0.5 kcal/mol)

| isomer | ΔH relative to the lowest isomer listed (kcal/mol) |
| --- | --- |
| NC(=O)[C@H](S)c1ccccc1 | 0.0 |
| O=C(Nc1cccs1)C1CC1 | 27.9 |
| CSc1ccc(/C=N/O)cc1 | 49.0 |
| COC(=S)Cc1ccncc1 | 27.5 |
| NCc1cc(C=O)ccc1S | 16.5 |
| OCCC(=S)c1ccncc1 | 32.5 |